Calculated positions (Å), a relaxed molecule. Atoms in no particular order

atom	x (Å)	y (Å)	z (Å)
H1	0.387	-1.322	1.867
C2	0.136	0.286	0.468
N3	-2.648	3.025	3.466
C4	-1.361	2.181	1.365
H5	1.341	-2.236	-3.332
C6	0.731	-1.633	-1.492
O7	-0.032	2.660	1.195
H8	0.004	1.668	-1.166
C9	0.694	-1.985	-0.141
H10	1.472	-3.404	-2.153
C11	0.403	-1.033	0.824
C12	0.472	-0.306	-1.848
H13	-1.952	2.118	0.460
H14	0.503	-0.019	-2.891
C15	0.179	0.640	-0.880
H16	0.896	-3.008	0.151
H17	0.081	1.022	2.528
C18	-0.204	1.276	1.513
C19	-2.069	2.663	2.534
N20	0.967	-2.594	-2.470

Bonds of each atom but hydrogen, with their lengths:
C2: C11 1.392, C15 1.394, C18 1.479
N3: C19 1.155
C4: O7 1.423, H13 1.083, C18 1.476, C19 1.449
C6: C9 1.397, C12 1.398, N20 1.391
O7: C4 1.423, C18 1.430
C9: C6 1.397, C11 1.386, H16 1.083
C11: H1 1.082, C2 1.392, C9 1.386
C12: C6 1.398, H14 1.082, C15 1.385
C15: C2 1.394, H8 1.081, C12 1.385
C18: C2 1.479, C4 1.476, O7 1.430, H17 1.084
C19: N3 1.155, C4 1.449
N20: H5 1.006, C6 1.391, H10 1.006

Triple bond: N3#C19
Aromatic bonds: C2:C11, C2:C15, C6:C9, C6:C12, C9:C11, C12:C15

SMILES: N#C[C@H]1O[C@@H]1c1ccc(N)cc1

Atoms in the order of the SMILES: N3, C19, C4, O7, C18, C2, C15, C12, C6, N20, C9, C11